**Conformers of CP(C)[C@H]1C[C@H]2CC[C@H](S[C@@H]3CNCSC3)CC[C@H]21, calculated (gas phase, atoms numbered as in the SMILES, hydrogens last, machine-learned potential, ±0.1 kcal/mol)**

conformer	shape	relative energy (kcal/mol)
1	C1-P2-C4-C5 75°; C8-C9-S10-C11 -64°; C9-S10-C11-C12 -125°; S10 on C11 equatorial	0.00
2	C1-P2-C4-C5 72°; C8-C9-S10-C11 -176°; C9-S10-C11-C12 -64°; S10 on C11 equatorial	1.61
3	C1-P2-C4-C5 75°; C8-C9-S10-C11 70°; C9-S10-C11-C12 -121°; S10 on C11 equatorial	1.70
4	C1-P2-C4-C5 -28°; C8-C9-S10-C11 68°; C9-S10-C11-C12 -114°; S10 on C11 equatorial	3.02
5	C1-P2-C4-C5 -30°; C8-C9-S10-C11 97°; C9-S10-C11-C12 71°; S10 on C11 equatorial	4.05